Computed isomers (gas phase, 298.15 K)

**C3H7NS2 (±0.3 kcal/mol)**

{"isomer": "CS[C@H]1C[N@@]1S", "relative_enthalpy_kcal_per_mol": 40.6}
{"isomer": "N[C@H]1CSCS1", "relative_enthalpy_kcal_per_mol": 0.0}
{"isomer": "CS[C@H]1N[C@@H]1S", "relative_enthalpy_kcal_per_mol": 29.4}
{"isomer": "CS[N@]1C[C@H]1S", "relative_enthalpy_kcal_per_mol": 40.4}

**C11H15FN4O3S (±0.9 kcal/mol)**

{"isomer": "Cc1c([C@](O/C(S)=N/O)(C(C)C)[C@H](O)C#N)n[nH]c1F", "relative_enthalpy_kcal_per_mol": 0.0}
{"isomer": "COC(=O)[C@]1(C)[C@H](NOCCc2csnn2)N1/C=C\\F", "relative_enthalpy_kcal_per_mol": 34.8}

**C14H9BrO (±0.7 kcal/mol)**

{"isomer": "Brc1cc2ccc(-c3ccccc3)cc2o1", "relative_enthalpy_kcal_per_mol": 5.6}
{"isomer": "Brc1ccc2cc(-c3ccccc3)oc2c1", "relative_enthalpy_kcal_per_mol": 0.0}